## Bond lengths and angles (calculated, isolated molecules, atoms numbered as in the SMILES, hydrogens last)

### N#C[C@@](N)(C[C@H]1CO1)[C@H]1CO1

| bond | length (Å) |
| --- | --- |
| N1#C2 | 1.157 |
| C2-C3 | 1.484 |
| C3-N4 | 1.453 |
| C3-C5 | 1.536 |
| C5-C6 | 1.501 |
| C6-C7 | 1.460 |
| C7-O8 | 1.430 |
| C3-C9 | 1.515 |
| C9-C10 | 1.460 |
| C10-O11 | 1.435 |
| O8-C6 | 1.435 |
| O11-C9 | 1.420 |

| angle | value (degrees) |
| --- | --- |
| N1-C2-C3 | 178.3 |
| C2-C3-N4 | 112.9 |
| C2-C3-C5 | 108.8 |
| C2-C3-C9 | 109.5 |
| N4-C3-C5 | 109.4 |
| N4-C3-C9 | 106.9 |
| C5-C3-C9 | 109.3 |
| C3-C5-C6 | 113.2 |
| C5-C6-C7 | 121.3 |
| C5-C6-O8 | 116.0 |
| C7-C6-O8 | 59.2 |
| C6-C7-O8 | 59.5 |
| C7-O8-C6 | 61.3 |
| C3-C9-C10 | 123.8 |

### CC[C@@H](Br)CS

| bond | length (Å) |
| --- | --- |
| C1-C2 | 1.520 |
| C2-C3 | 1.515 |
| C3-Br4 | 1.968 |
| C3-C5 | 1.518 |
| C5-S6 | 1.816 |

| angle | value (degrees) |
| --- | --- |
| C1-C2-C3 | 113.9 |
| C2-C3-Br4 | 109.8 |
| C2-C3-C5 | 114.2 |
| Br4-C3-C5 | 106.8 |
| C3-C5-S6 | 112.8 |

### C[C@@H](C[Si](C)(C)C)c1cnncn1

| bond | length (Å) |
| --- | --- |
| C1-C2 | 1.530 |
| C2-C3 | 1.536 |
| C3-Si4 | 1.884 |
| Si4-C5 | 1.868 |
| Si4-C6 | 1.871 |
| Si4-C7 | 1.870 |
| C2-C8 | 1.503 |
| C8:C9 | 1.400 |
| C9:N10 | 1.325 |
| N10:N11 | 1.334 |
| N11:C12 | 1.329 |
| C12:N13 | 1.336 |
| N13:C8 | 1.327 |

| angle | value (degrees) |
| --- | --- |
| C1-C2-C3 | 111.2 |
| C1-C2-C8 | 109.6 |
| C3-C2-C8 | 110.6 |
| C2-C3-Si4 | 117.7 |
| C3-Si4-C5 | 107.2 |
| C3-Si4-C6 | 109.1 |
| C3-Si4-C7 | 111.8 |
| C5-Si4-C6 | 110.0 |
| C5-Si4-C7 | 109.1 |
| C6-Si4-C7 | 109.5 |
| C2-C8-C9 | 122.5 |
| C2-C8-N13 | 118.4 |
| C9-C8-N13 | 119.1 |
| C8-C9-N10 | 122.7 |

### C[P@@](CCl)c1ccc(CC(=O)[C@@]23CCCCC[C@H]2SCO3)cc1

| bond | length (Å) |
| --- | --- |
| C1-P2 | 1.829 |
| P2-C3 | 1.846 |
| C3-Cl4 | 1.794 |
| P2-C5 | 1.821 |
| C5:C6 | 1.398 |
| C6:C7 | 1.389 |
| C7:C8 | 1.393 |
| C8-C9 | 1.510 |
| C9-C10 | 1.519 |
| C10=O11 | 1.211 |
| C10-C12 | 1.536 |
| C12-C13 | 1.533 |
| C13-C14 | 1.522 |
| C14-C15 | 1.530 |
| C15-C16 | 1.528 |
| C16-C17 | 1.539 |
| C17-C18 | 1.526 |
| C18-S19 | 1.817 |
| S19-C20 | 1.806 |
| C20-O21 | 1.418 |
| C8:C22 | 1.395 |
| C22:C23 | 1.389 |
| C23:C5 | 1.396 |
| C18-C12 | 1.532 |
| O21-C12 | 1.432 |

| angle | value (degrees) |
| --- | --- |
| C1-P2-C3 | 100.3 |
| C1-P2-C5 | 103.2 |
| C3-P2-C5 | 99.5 |
| P2-C3-Cl4 | 116.6 |
| P2-C5-C6 | 117.1 |
| P2-C5-C23 | 124.4 |
| C6-C5-C23 | 118.5 |
| C5-C6-C7 | 121.0 |
| C6-C7-C8 | 120.4 |
| C7-C8-C9 | 121.7 |
| C7-C8-C22 | 118.9 |
| C9-C8-C22 | 119.4 |
| C8-C9-C10 | 107.9 |
| C9-C10-O11 | 120.9 |

### C[P@@](CCl)c1ccc(CC(=O)[C@]23CCCCC[C@@H]2SCO3)cc1

| bond | length (Å) |
| --- | --- |
| C1-P2 | 1.828 |
| P2-C3 | 1.845 |
| C3-Cl4 | 1.793 |
| P2-C5 | 1.820 |
| C5:C6 | 1.399 |
| C6:C7 | 1.386 |
| C7:C8 | 1.397 |
| C8-C9 | 1.509 |
| C9-C10 | 1.520 |
| C10=O11 | 1.211 |
| C10-C12 | 1.536 |
| C12-C13 | 1.533 |
| C13-C14 | 1.521 |
| C14-C15 | 1.530 |
| C15-C16 | 1.528 |
| C16-C17 | 1.538 |
| C17-C18 | 1.526 |
| C18-S19 | 1.817 |
| S19-C20 | 1.809 |
| C20-O21 | 1.418 |
| C8:C22 | 1.391 |
| C22:C23 | 1.391 |
| C23:C5 | 1.394 |
| C18-C12 | 1.532 |
| O21-C12 | 1.431 |

| angle | value (degrees) |
| --- | --- |
| C1-P2-C3 | 100.1 |
| C1-P2-C5 | 102.9 |
| C3-P2-C5 | 99.0 |
| P2-C3-Cl4 | 116.4 |
| P2-C5-C6 | 117.2 |
| P2-C5-C23 | 124.3 |
| C6-C5-C23 | 118.4 |
| C5-C6-C7 | 120.8 |
| C6-C7-C8 | 120.5 |
| C7-C8-C9 | 119.4 |
| C7-C8-C22 | 118.8 |
| C9-C8-C22 | 121.6 |
| C8-C9-C10 | 107.9 |
| C9-C10-O11 | 120.8 |

### COC(=O)[C@@]12CCOC[C@@H]1CC[C@H]2NC(=O)[C@@H]1CCOC1

| bond | length (Å) |
| --- | --- |
| C1-O2 | 1.433 |
| O2-C3 | 1.338 |
| C3=O4 | 1.211 |
| C3-C5 | 1.520 |
| C5-C6 | 1.533 |
| C6-C7 | 1.519 |
| C7-O8 | 1.419 |
| O8-C9 | 1.410 |
| C9-C10 | 1.525 |
| C10-C11 | 1.539 |
| C11-C12 | 1.547 |
| C12-C13 | 1.536 |
| C13-N14 | 1.441 |
| N14-C15 | 1.355 |
| C15=O16 | 1.224 |
| C15-C17 | 1.513 |
| C17-C18 | 1.544 |
| C18-C19 | 1.534 |
| C19-O20 | 1.421 |
| O20-C21 | 1.413 |
| C10-C5 | 1.545 |
| C21-C17 | 1.538 |
| C13-C5 | 1.541 |

| angle | value (degrees) |
| --- | --- |
| C1-O2-C3 | 114.8 |
| O2-C3-O4 | 122.4 |
| O2-C3-C5 | 111.9 |
| O4-C3-C5 | 125.7 |
| C3-C5-C6 | 110.6 |
| C3-C5-C10 | 108.3 |
| C3-C5-C13 | 110.0 |
| C6-C5-C10 | 112.7 |
| C6-C5-C13 | 113.5 |
| C10-C5-C13 | 101.4 |
| C5-C6-C7 | 111.5 |
| C6-C7-O8 | 111.1 |
| C7-O8-C9 | 110.6 |
| O8-C9-C10 | 112.4 |